Spider of single atoms of Al, Cl and H, Al13H13Cl12, calculated

Start (Å):
H (1.01, 1.32, 0.01); Al (-0.36, 1.50, -0.00); Cl (-1.30, 0.61, 0.04); H (-1.41, -0.55, -0.04); Al (-0.38, -1.56, -0.01); Cl (0.95, -1.35, 0.08); H (2.82, 1.24, 0.79); Al (4.16, 1.71, 1.40); Cl (4.95, 2.14, 0.08); H (5.96, 2.64, -1.01); Al (1.07, 2.88, 0.81); Cl (1.70, 4.13, 1.20); H (2.16, 4.95, -0.01); Al (2.48, 6.02, -1.15); Cl (-1.17, 2.84, 0.78); H (-1.69, 4.08, 1.14); Al (-2.22, 5.00, 0.11); Cl (-2.52, 5.94, -1.11); H (-2.89, 1.15, 0.81); Al (-4.09, 1.65, 1.26); Cl (-5.14, 2.05, 0.02); H (-5.94, 2.49, -1.09); Al (-2.88, -1.20, 0.76); Cl (-4.14, -1.57, 1.29); H (-5.14, -2.20, 0.03); Al (-5.99, -2.58, -1.06); Cl (-1.14, -2.88, 0.74); H (-1.66, -4.15, 1.27); Al (-1.95, -5.07, 0.13); Cl (-2.39, -6.04, -1.12); H (1.23, -2.86, 0.80); Al (1.73, -4.11, 1.27); Cl (2.10, -5.07, 0.10); H (2.64, -5.94, -1.07); Al (2.86, -1.10, 0.84); Cl (4.03, -1.65, 1.20); H (5.13, -2.03, 0.09); Al (6.09, -2.53, -1.16)

Relaxed: Al7H7Cl6, Al5H4Cl5, HCl (hydrogen chloride), Al and H
Energy released: 3684 kcal/mol, ±2%

Relaxed positions (Å):
H (-0.80, 3.69, -3.83); Al (-0.69, 3.02, -2.43); Cl (-1.38, 0.94, -2.39); H (-0.04, -2.70, -2.07); Al (-0.41, -2.17, -0.65); Cl (1.75, -2.52, 0.34); H (0.17, 1.47, 2.44); Al (1.74, 0.97, 2.30); Cl (2.03, 1.24, -0.05); H (1.11, 2.70, -2.41); Al (1.26, 3.22, -0.76); Cl (0.82, 4.20, 1.24); H (2.51, 4.24, -0.99); Al (2.34, 5.92, 0.01); Cl (-2.53, 4.05, -1.30); H (-1.69, 6.33, 0.65); Al (-1.81, 6.23, -0.93); Cl (0.30, 6.00, -1.73); H (-1.20, 1.53, 0.51); Al (-1.51, 2.26, 2.27); Cl (-4.94, 2.27, 0.86); H (-4.11, 2.87, 0.07); Al (-1.55, 0.02, -0.03); Cl (-2.24, -0.43, 2.30); H (-3.19, -0.08, -0.29); Al (-4.32, -0.81, 1.04); Cl (-1.53, -3.74, 0.50); H (-1.26, -6.66, 1.36); Al (-0.41, -5.85, 0.33); Cl (-0.61, -6.33, -1.72); H (2.33, -4.60, 2.47); Al (1.96, -5.06, 0.92); Cl (3.84, -5.40, 0.04); H (4.58, -6.27, -3.13); Al (1.85, -1.57, 2.47); Cl (0.42, -2.72, 3.65); H (3.16, -2.42, 3.00); Al (2.74, -3.94, 4.15)

Heated to 2200 K, 1.5 ps at each temperature: Al6H6Cl5, 2 AlHCl, AlH2, AlCl2, 3 AlCl and 2 other small pieces